# Computed conformers (gas phase, atoms numbered as in the SMILES, hydrogens last, from a machine-learned potential, ±0.004 eV)

## CC#Cc1cccc(/C=C\CN)c1

conformer,shape,energy above the lowest (eV)
1,C7-C8-C9-C10 143°; C9-C10-C11-N12 -142°; C10-C11-N12-H24 -177°,0.000
2,C7-C8-C9-C10 139°; C9-C10-C11-N12 115°; C10-C11-N12-H24 179°,0.022
3,C7-C8-C9-C10 140°; C9-C10-C11-N12 109°; C10-C11-N12-H24 -53°,0.027
4,C7-C8-C9-C10 41°; C9-C10-C11-N12 -108°; C10-C11-N12-H24 51°,0.030
5,C7-C8-C9-C10 -94°; C9-C10-C11-N12 122°; C10-C11-N12-H24 -66°,0.075

## CC#Cc1cccc(/C=C\SC)c1

conformer,shape,energy above the lowest (eV)
1,C7-C8-C9-C10 -22°; C9-C10-S11-C12 -167°,0.000
2,C7-C8-C9-C10 23°; C9-C10-S11-C12 166°,0.000
3,C7-C8-C9-C10 23°; C9-C10-S11-C12 164°,0.001
4,C7-C8-C9-C10 159°; C9-C10-S11-C12 -167°,0.002
5,C7-C8-C9-C10 -156°; C9-C10-S11-C12 166°,0.003

## CC#Cc1cccc(/C=C/c2ccc(C)cc2)c1

conformer,shape,energy above the lowest (eV)
1,C7-C8-C9-C10 179°; C9-C10-C11-C12 -1°,0.000
2,C7-C8-C9-C10 0°; C9-C10-C11-C12 -1°,0.001
3,C7-C8-C9-C10 171°; C9-C10-C11-C12 171°,0.001
4,C7-C8-C9-C10 164°; C9-C10-C11-C12 165°,0.002
5,C7-C8-C9-C10 -13°; C9-C10-C11-C12 167°,0.003

## CC(=O)/C=C/c1cccc(-c2ccncc2)c1

conformer,shape,energy above the lowest (eV)
1,C1-C2-C4-C5 1°; C4-C5-C6-C7 6°; C9-C10-C11-C12 -142°,0.000
2,C1-C2-C4-C5 -1°; C4-C5-C6-C7 174°; C9-C10-C11-C12 -142°,0.001
3,C1-C2-C4-C5 -180°; C4-C5-C6-C7 -174°; C9-C10-C11-C12 -37°,0.012
4,C1-C2-C4-C5 178°; C4-C5-C6-C7 -8°; C9-C10-C11-C12 37°,0.013

## CC(=O)/C=C/c1cccc(B(O)O)c1

conformer,shape,energy above the lowest (eV)
1,C1-C2-C4-C5 1°; C4-C5-C6-C7 5°; C9-C10-B11-O12 2°; C10-B11-O12-H23 1°; C10-B11-O13-H24 180°,0.000
2,C1-C2-C4-C5 1°; C4-C5-C6-C7 6°; C9-C10-B11-O12 -180°; C10-B11-O12-H23 -180°; C10-B11-O13-H24 -180°,0.076
3,C1-C2-C4-C5 -180°; C4-C5-C6-C7 -1°; C9-C10-B11-O12 179°; C10-B11-O12-H23 180°; C10-B11-O13-H24 -180°,0.098

## CC(=O)/C=C\c1cccc(C#N)c1

conformer,shape,energy above the lowest (eV)
1,C1-C2-C4-C5 59°; C4-C5-C6-C7 36°,0.000
2,C1-C2-C4-C5 178°; C4-C5-C6-C7 144°,0.006
3,C1-C2-C4-C5 -46°; C4-C5-C6-C7 143°,0.017
4,C1-C2-C4-C5 -45°; C4-C5-C6-C7 -47°,0.025